## Enthalpies of isomers (computed, gas phase, 298.15 K, ±0.5 kcal/mol)

### C8H11FO3

isomer	relative enthalpy (kcal/mol)
O=C(O)CC(=O)[C@H]1CCC[C@@H]1F	0.0
CC(=O)O[C@H]1C[C@H](F)CCC1=O	0.7
CC(=O)CCC(=O)/C=C(\O)CF	15.7
C=C(C)CC(=O)OC(=O)CCF	16.4
CC(=O)CC(=O)CCC(=O)CF	19.0
O[C@@H](CF)[C@H](O)Cc1ccco1	31.6
C=C[C@H](CF)O/C=C\OC(C)=O	50.1
C=C[C@H](O/C=C/CF)C(=O)OC	52.1

### C16H23NSi

isomer	relative enthalpy (kcal/mol)
CC(C)(C)c1ccc2cc([Si](C)(C)C)ncc2c1	0.0
C[Si](C)(C)[C@@H]1CC[C@@H](c2ccc(C#N)cc2)CC1	6.2

### C6H7N3O2

isomer	relative enthalpy (kcal/mol)
N#C[C@H]1CC(=O)N(C(N)=O)C1	0.0
CC(=O)Oc1ccnc(N)n1	8.7
CNc1nccnc1C(=O)O	12.4
NC(=O)c1cnc(CO)nc1	18.9
COc1ncc(C(N)=O)cn1	19.4
CC(=O)Oc1cnc(N)cn1	20.3
CC(=O)NCC(O)(C#N)C#N	37.2
COc1ccc(C(N)=O)nn1	37.8
C=Cc1cnnn1C(=O)OC	62.4
CCc1ncc([N+](=O)[O-])cn1	91.0
NCc1cncc([N+](=O)[O-])c1	94.3
COc1ccnnc1/C=N\O	99.1

### C6H6N2OS

isomer	relative enthalpy (kcal/mol)
NC(=O)c1cnccc1S	0.0
NC(=O)c1cccnc1S	0.0
NC(=O)c1ccncc1S	2.1
CC(=O)c1ccnc(S)n1	12.3
CSc1nccc(C=O)n1	20.4
CSc1ccnc(C=O)n1	21.4
CSc1cnc(C=O)nc1	27.3
CSc1cc(N)c(C#N)o1	34.3
C[S@](=O)c1ccc(C#N)[nH]1	39.8
CSc1ccc(C=O)nn1	41.6
C#Cc1cc([S@](C)=O)[nH]n1	83.5
C#COc1cn[nH]c1SC	92.8